Computed proton affinities (gas phase, 298.15 K, ±2 kJ/mol)

OCCc1ccco1

ion formed       atom  proton affinity (kJ/mol)
[OH2+]CCc1ccco1  O     820

NC(=O)c1ccc2nc(-c3ccccc3)[nH]c2c1

ion formed                             atom  proton affinity (kJ/mol)
NC(=O)c1ccc2[nH+]c(-c3ccccc3)[nH]c2c1  N     965
NC(=[OH+])c1ccc2nc(-c3ccccc3)[nH]c2c1  O     917

C=COCOc1nsc(NC#CNN)n1

ion formed                  atom  proton affinity (kJ/mol)
C=COCOc1nc(NC#CNN)s[nH+]1   N     936
C=COCOc1nsc(NC#CNN)[nH+]1   N     914
C=COCOc1nsc(NC#CN[NH3+])n1  N     886
C=COCOc1nsc(NC#C[NH2+]N)n1  N     831
C=COC[OH+]c1nsc(NC#CNN)n1   O     793
C=COCOc1nsc([NH2+]C#CNN)n1  N     781

CC(=O)CN(C)C(=O)CS(C)(=O)=O

ion formed                       atom  proton affinity (kJ/mol)
CC(=O)CN(C)C(=[OH+])CS(C)(=O)=O  O     904

N#CCC(CO)CCc1ccccc1

ion formed                atom  proton affinity (kJ/mol)
[NH+]#CCC(CO)CCc1ccccc1   N     832
N#CCC(C[OH2+])CCc1ccccc1  O     820

CC#C[SiH2]OCCOC

ion formed           atom  proton affinity (kJ/mol)
CC#C[SiH2][OH+]CCOC  O     857
CC#C[SiH2]OCC[OH+]C  O     854

C#Cc1cc(Cl)c(NN)cc1C(C)c1ccccc1

ion formed                            atom  proton affinity (kJ/mol)
C#Cc1cc(Cl)c([NH2+]N)cc1C(C)c1ccccc1  N     897
C#Cc1cc(Cl)c(N[NH3+])cc1C(C)c1ccccc1  N     888

CN(C)CN(C)c1nonc1N(N)C=O

ion formed                    atom  proton affinity (kJ/mol)
CN(C[NH+](C)C)c1nonc1N(N)C=O  N     972
CN(C)C[NH+](C)c1nonc1N(N)C=O  N     934
CN(C)CN(C)c1[nH+]onc1N(N)C=O  N     903
CN(C)CN(C)c1nonc1N(N)C=[OH+]  O     891
CN(C)CN(C)c1no[nH+]c1N(N)C=O  N     871

CCc1cccc(OCCc2ccccc2)c1

ion formed                   atom  proton affinity (kJ/mol)
CCc1cccc([OH+]CCc2ccccc2)c1  O     845

CCC(Cl)OC

ion formed     atom  proton affinity (kJ/mol)
CCC(Cl)[OH+]C  O     775